A relaxed molecule: calculated positions (Å); atoms in no particular order

H1: at (1.583, 0.492, 1.304)
H2: at (-1.330, 0.178, -4.052)
H3: at (-1.057, -1.245, -0.871)
F4: at (-0.879, 1.592, 3.001)
C5: at (0.528, 0.053, -1.273)
H6: at (0.257, -2.294, 1.022)
H7: at (-0.529, -1.052, 2.963)
C8: at (-0.143, -0.802, -0.487)
C9: at (-1.041, 0.769, 1.926)
H10: at (1.542, 1.581, -3.160)
H11: at (1.452, 0.477, -0.889)
H12: at (-0.786, 1.332, 1.030)
B13: at (0.037, 0.416, -2.705)
C14: at (-0.238, -0.468, 2.101)
O15: at (0.732, 1.246, -3.542)
O16: at (-1.132, -0.111, -3.159)
C17: at (0.246, -1.222, 0.879)
F18: at (-2.367, 0.465, 1.868)
H19: at (1.911, -0.971, 2.334)
C20: at (1.212, -0.437, 1.711)

Bonds of each atom but hydrogen, with their lengths:
F4: C9 1.364
C5: C8 1.341, H11 1.087, B13 1.557
C8: H3 1.086, C5 1.341, C17 1.481
C9: F4 1.364, H12 1.088, C14 1.485, F18 1.362
B13: C5 1.557, O15 1.368, O16 1.360
C14: H7 1.081, C9 1.485, C17 1.515, C20 1.502
O15: H10 0.956, B13 1.368
O16: H2 0.959, B13 1.360
C17: H6 1.082, C8 1.481, C14 1.515, C20 1.497
F18: C9 1.362
C20: H1 1.080, C14 1.502, C17 1.497, H19 1.078

Double bond: C5=C8

SMILES: OB(O)/C=C/[C@H]1C[C@H]1C(F)F

Atoms in the order of the SMILES: O15, B13, O16, C5, C8, C17, C20, C14, C9, F4, F18